# Computed bond lengths and angles (gas phase, atoms numbered as in the SMILES, hydrogens last)

## C=CCC(=O)Cc1ccc(Cl)cc1

| bond | length (Å) |
| --- | --- |
| C1=C2 | 1.332 |
| C2-C3 | 1.500 |
| C3-C4 | 1.520 |
| C4=O5 | 1.210 |
| C4-C6 | 1.520 |
| C6-C7 | 1.508 |
| C7:C8 | 1.396 |
| C8:C9 | 1.389 |
| C9:C10 | 1.389 |
| C10-Cl11 | 1.731 |
| C10:C12 | 1.387 |
| C12:C13 | 1.391 |
| C13:C7 | 1.392 |

| angle | value (degrees) |
| --- | --- |
| C1-C2-C3 | 124.1 |
| C2-C3-C4 | 112.0 |
| C3-C4-O5 | 121.7 |
| C3-C4-C6 | 117.0 |
| O5-C4-C6 | 121.3 |
| C4-C6-C7 | 111.4 |
| C6-C7-C8 | 119.9 |
| C6-C7-C13 | 121.4 |
| C8-C7-C13 | 118.7 |
| C7-C8-C9 | 121.0 |
| C8-C9-C10 | 119.1 |
| C9-C10-Cl11 | 119.5 |
| C9-C10-C12 | 121.0 |
| Cl11-C10-C12 | 119.5 |

## C=CCC(=O)c1ccc(C(F)(F)F)cc1

| bond | length (Å) |
| --- | --- |
| C1=C2 | 1.331 |
| C2-C3 | 1.494 |
| C3-C4 | 1.517 |
| C4=O5 | 1.212 |
| C4-C6 | 1.499 |
| C6:C7 | 1.396 |
| C7:C8 | 1.385 |
| C8:C9 | 1.393 |
| C9-C10 | 1.501 |
| C10-F11 | 1.340 |
| C10-F12 | 1.336 |
| C10-F13 | 1.336 |
| C9:C14 | 1.389 |
| C14:C15 | 1.390 |
| C15:C6 | 1.394 |

| angle | value (degrees) |
| --- | --- |
| C1-C2-C3 | 123.4 |
| C2-C3-C4 | 112.8 |
| C3-C4-O5 | 121.5 |
| C3-C4-C6 | 118.2 |
| O5-C4-C6 | 120.3 |
| C4-C6-C7 | 118.1 |
| C4-C6-C15 | 122.4 |
| C7-C6-C15 | 119.5 |
| C6-C7-C8 | 120.4 |
| C7-C8-C9 | 119.6 |
| C8-C9-C10 | 119.5 |
| C8-C9-C14 | 120.6 |
| C10-C9-C14 | 119.8 |
| C9-C10-F11 | 111.4 |

## C=CCCC(=O)CF

| bond | length (Å) |
| --- | --- |
| C1=C2 | 1.332 |
| C2-C3 | 1.498 |
| C3-C4 | 1.525 |
| C4-C5 | 1.504 |
| C5=O6 | 1.210 |
| C5-C7 | 1.517 |
| C7-F8 | 1.381 |

| angle | value (degrees) |
| --- | --- |
| C1-C2-C3 | 123.7 |
| C2-C3-C4 | 112.7 |
| C3-C4-C5 | 113.4 |
| C4-C5-O6 | 124.1 |
| C4-C5-C7 | 117.8 |
| O6-C5-C7 | 118.1 |
| C5-C7-F8 | 112.0 |

## C=CCCC(=O)F

| bond | length (Å) |
| --- | --- |
| C1=C2 | 1.332 |
| C2-C3 | 1.498 |
| C3-C4 | 1.525 |
| C4-C5 | 1.496 |
| C5=O6 | 1.182 |
| C5-F7 | 1.352 |

| angle | value (degrees) |
| --- | --- |
| C1-C2-C3 | 123.7 |
| C2-C3-C4 | 112.7 |
| C3-C4-C5 | 113.0 |
| C4-C5-O6 | 129.2 |
| C4-C5-F7 | 110.6 |
| O6-C5-F7 | 120.2 |